Vibrations, computed (isolated molecules, harmonic)

C=CC[C@H]1CC[C@@H](C(N)=O)C1=O, C9H13NO2:

Vibrational wavenumbers, cm⁻¹: 32, 56, 76, 77, 132, 168, 206, 293, 304, 364, 403, 416, 468, 501, 515, 570, 606, 620, 657, 667, 724, 785, 861, 883, 919, 933, 938, 966, 990, 1016, 1040, 1061, 1097, 1129, 1139, 1164, 1189, 1204, 1241, 1274, 1277, 1294, 1320, 1327, 1342, 1353, 1365, 1376, 1460, 1487, 1489, 1507, 1635, 1696, 1772, 1779, 2997, 3034, 3044, 3060, 3081, 3083, 3123, 3136, 3141, 3146, 3237, 3559, 3700
Zero-point energy: 553.3 kJ/mol
Entropy at 298.15 K (vibrations below 60 cm^-1 counted as 60): 454.6 J/(mol K)
Rotational constants (GHz): 1.652, 0.561, 0.511

c1ccc2c(c1)C[C@H]1CCNC[C@@H]1C2, C13H17N:

Vibrational wavenumbers, cm⁻¹: 54, 99, 181, 187, 216, 260, 322, 328, 347, 360, 439, 461, 471, 486, 541, 592, 613, 639, 718, 756, 757, 783, 797, 858, 870, 883, 894, 930, 960, 970, 981, 997, 1014, 1056, 1067, 1084, 1116, 1129, 1144, 1146, 1167, 1174, 1183, 1201, 1213, 1222, 1244, 1267, 1282, 1308, 1319, 1328, 1336, 1357, 1364, 1375, 1380, 1396, 1404, 1410, 1476, 1479, 1485, 1487, 1490, 1498, 1499, 1532, 1628, 1654, 2975, 2986, 3001, 3002, 3008, 3012, 3024, 3055, 3057, 3060, 3074, 3088, 3163, 3166, 3188, 3204, 3506
Zero-point energy: 725.2 kJ/mol
Entropy at 298.15 K (vibrations below 60 cm^-1 counted as 60): 429.0 J/(mol K)
Rotational constants (GHz): 1.897, 0.412, 0.348

N#C[C@H](Cl)CC(F)F, C4H4ClF2N:

Vibrational wavenumbers, cm⁻¹: 55, 100, 120, 162, 250, 313, 402, 484, 495, 550, 580, 714, 901, 978, 1043, 1109, 1137, 1156, 1225, 1291, 1299, 1374, 1411, 1450, 1474, 2299, 3072, 3116, 3124, 3140
Zero-point energy: 208.3 kJ/mol
Entropy at 298.15 K (vibrations below 60 cm^-1 counted as 60): 381.0 J/(mol K)
Rotational constants (GHz): 2.571, 0.983, 0.823

CC(C)c1cocc1CN, C8H13NO:

Vibrational wavenumbers, cm⁻¹: 31, 91, 143, 158, 183, 246, 256, 276, 296, 323, 394, 475, 492, 599, 617, 690, 719, 780, 811, 858, 886, 913, 934, 976, 1000, 1050, 1080, 1099, 1132, 1153, 1176, 1201, 1216, 1255, 1300, 1313, 1340, 1364, 1398, 1418, 1425, 1440, 1494, 1498, 1512, 1517, 1522, 1590, 1649, 1657, 2994, 3025, 3029, 3033, 3060, 3098, 3105, 3118, 3137, 3270, 3281, 3495, 3584
Zero-point energy: 527.4 kJ/mol
Entropy at 298.15 K (vibrations below 60 cm^-1 counted as 60): 417.1 J/(mol K)
Rotational constants (GHz): 1.537, 1.260, 0.794

C=NC(=O)COC(F)(F)F, C4H4F3NO2:

Vibrational wavenumbers, cm⁻¹: 47, 53, 79, 90, 214, 250, 286, 375, 441, 496, 514, 583, 627, 654, 680, 779, 832, 871, 1042, 1084, 1111, 1186, 1216, 1226, 1268, 1321, 1329, 1392, 1489, 1512, 1712, 1774, 3075, 3095, 3158, 3193
Zero-point energy: 233.6 kJ/mol
Entropy at 298.15 K (vibrations below 60 cm^-1 counted as 60): 410.3 J/(mol K)
Rotational constants (GHz): 2.393, 0.954, 0.830

N#CN1[C@H](F)OCC[C@@H](S)[C@H]1C(F)(F)F, C7H8F4N2OS:

Vibrational wavenumbers, cm⁻¹: 44, 62, 69, 106, 119, 148, 177, 185, 222, 240, 262, 290, 314, 376, 402, 442, 460, 496, 529, 549, 562, 597, 613, 660, 735, 762, 839, 854, 915, 939, 968, 1001, 1042, 1076, 1113, 1126, 1153, 1165, 1199, 1234, 1241, 1272, 1283, 1306, 1327, 1351, 1360, 1379, 1396, 1422, 1435, 1453, 1479, 1512, 2290, 2734, 3047, 3056, 3074, 3075, 3091, 3099, 3129
Zero-point energy: 417.8 kJ/mol
Entropy at 298.15 K (vibrations below 60 cm^-1 counted as 60): 496.4 J/(mol K)
Rotational constants (GHz): 0.636, 0.538, 0.446